Calculated electron affinities of radicals (gas phase, 298.15 K, ±2 kJ/mol):

radical: anion | electron affinity (kJ/mol)
- CC1CCCC1B([O])O: CC1CCCC1B([O-])O | 293.6